**Computed conformers (gas phase, atoms numbered as in the SMILES, hydrogens last, machine-learned potential, ±0.4 kJ/mol)**

CO[C@H]1CC[C@@H]2NC[C@H](F)[C@@H]2[C@@H](Oc2cccc3ocnc23)CC1

conformer: shape, relative energy (kJ/mol)
1: C1-O2-C3-C4 168°; C11-C12-O13-C14 -101°; C12-O13-C14-C15 141°, 0.00
2: C1-O2-C3-C4 80°; C11-C12-O13-C14 -162°; C12-O13-C14-C15 4°, 3.50
3: C1-O2-C3-C4 66°; C11-C12-O13-C14 -153°; C12-O13-C14-C15 -180°, 5.32
4: C1-O2-C3-C4 159°; C11-C12-O13-C14 -155°; C12-O13-C14-C15 -6°, 6.76

NCc1cccc(Br)c1

1: H10-N1-C2-C3 68°; N1-C2-C3-C4 -147°, 0.00
2: H10-N1-C2-C3 -174°; N1-C2-C3-C4 39°, 0.07
3: H10-N1-C2-C3 58°; N1-C2-C3-C4 -89°, 0.69

C=C(C)CC(=O)/C=C\c1ccc([N+](=O)[O-])cc1

1: C1-C2-C4-C5 -120°; C2-C4-C5-O6 -123°; C4-C5-C7-C8 -143°; C7-C8-C9-C10 -33°; C11-C12-N13-O14 0°, 0.00
2: C1-C2-C4-C5 -110°; C2-C4-C5-O6 -19°; C4-C5-C7-C8 -63°; C7-C8-C9-C10 -32°; C11-C12-N13-O14 -178°, 0.59
3: C1-C2-C4-C5 119°; C2-C4-C5-O6 114°; C4-C5-C7-C8 177°; C7-C8-C9-C10 40°; C11-C12-N13-O14 0°, 1.18
4: C1-C2-C4-C5 111°; C2-C4-C5-O6 107°; C4-C5-C7-C8 170°; C7-C8-C9-C10 146°; C11-C12-N13-O14 180°, 1.66